# Geometry (computed, gas phase, Å, at the energy minimum)

## Cc1ccc([C@H]2CCC(=O)N2)cc1, C11H13NO

26
Cc1ccc([C@H]2CCC(=O)N2)cc1
C 1.4133 -1.0479 3.9332
C 0.7829 -0.6732 2.6219
C 1.2367 -1.2285 1.4243
C 0.6776 -0.8643 0.2068
C -0.3594 0.0665 0.1547
C -0.9438 0.5043 -1.1610
C -0.0213 1.4302 -1.9774
C -0.4320 1.1731 -3.4245
C -0.9568 -0.2537 -3.4072
O -1.1898 -0.9635 -4.3611
N -1.1382 -0.5903 -2.0955
C -0.8231 0.6149 1.3461
C -0.2568 0.2515 2.5639
H 0.6977 -0.9696 4.7497
H 2.2505 -0.3872 4.1620
H 1.7945 -2.0670 3.9083
H 2.0349 -1.9595 1.4474
H 1.0379 -1.3131 -0.7097
H -1.8934 1.0145 -0.9638
H 1.0093 1.1141 -1.8162
H -0.1141 2.4670 -1.6636
H -1.2564 1.8176 -3.7346
H 0.3680 1.2780 -4.1513
H -1.6439 -1.4264 -1.8571
H -1.6385 1.3272 1.3242
H -0.6358 0.6852 3.4803

Rotational constants (GHz): 2.471, 0.376, 0.356

## NC[C@H]1CCC(=O)N1, C5H10N2O

18
NC[C@H]1CCC(=O)N1
N -0.9543 2.4270 0.0362
C -0.9094 1.1746 -0.7165
C -0.4127 0.0627 0.1817
C -0.2492 -1.2907 -0.5197
C 0.9047 -1.9536 0.2317
C 1.7171 -0.7828 0.7670
O 2.8418 -0.8207 1.2194
N 0.9301 0.3226 0.6538
H -1.7329 2.4206 0.6826
H -1.0984 3.2120 -0.5833
H -1.8740 0.8782 -1.1450
H -0.2008 1.2952 -1.5364
H -1.1038 -0.0345 1.0300
H -1.1690 -1.8704 -0.5125
H 0.0370 -1.1152 -1.5581
H 1.5269 -2.6044 -0.3751
H 0.5542 -2.5278 1.0908
H 1.1925 1.2071 1.0534

Rotational constants (GHz): 4.060, 1.391, 1.093